Proton affinities of C=CCSSCC=O, calculated (isolated molecules, 298.15 K, machine-learned potential, ±1.9 kJ/mol)

ion formed	atom	proton affinity (kJ/mol)
C=CCSSCC=[OH+]	O	823.1
C=CC[SH+]SCC=O	S	816.9
C=CCS[SH+]CC=O	S	810.3